Enthalpies of homolysis (computed, gas phase, 298.15 K, some bonds left out, from a machine-learned potential, ±1.9 kJ/mol):

FC(F)c1ncns1

bond	radicals formed	enthalpy of homolysis (kJ/mol)
C-F	fluorine atom ([F]) + F[CH]c1ncns1	440.4
C-C	F[CH]F + [c]1ncns1	433.6
C-H	F[C](F)c1ncns1 + hydrogen atom ([H])	392.4
C-H	FC(F)c1n[c]ns1 + hydrogen atom ([H])	478.9

CC(=O)CCC(=O)OO

bond	radicals formed	enthalpy of homolysis (kJ/mol)
C-C	methyl radical ([CH3]) + O=[C]CCC(=O)OO	361.5
C-C	acetyl radical (C[C]=O) + [CH2]CC(=O)OO	356.5
C-C	[CH2]C(C)=O + [CH2]C(=O)OO	342.8
C-O	CC(=O)CC[C]=O + [O]O	347.7
O-O	CC(=O)CCC([O])=O + hydroxyl radical ([OH])	194.4
C-H	[CH2]C(=O)CCC(=O)OO + hydrogen atom ([H])	404.2
C-H	CC(=O)[CH]CC(=O)OO + hydrogen atom ([H])	394.7
C-H	CC(=O)C[CH]C(=O)OO + hydrogen atom ([H])	399.8
O-H	CC(=O)CCC(=O)O[O] + hydrogen atom ([H])	403.8

CC(O)(C#N)CN

bond	radicals formed	enthalpy of homolysis (kJ/mol)
C-C	methyl radical ([CH3]) + N#C[C](O)CN	333.4
C-O	C[C](C#N)CN + hydroxyl radical ([OH])	372.4
C-C	C[C](O)CN + [C]#N	473.7
C-C	C[C](O)C#N + [CH2]N	310.4
C-N	[CH2]C(C)(O)C#N + amino radical ([NH2])	382.8
C-H	[CH2]C(O)(C#N)CN + hydrogen atom ([H])	435.8
O-H	CC([O])(C#N)CN + hydrogen atom ([H])	457.0
C-H	CC(O)(C#N)[CH]N + hydrogen atom ([H])	395.1
N-H	CC(O)(C#N)C[NH] + hydrogen atom ([H])	427.7

C=CN(C)CS(C)=O

bond	radicals formed	enthalpy of homolysis (kJ/mol)
C-N	vinyl radical ([CH]=C) + C[N]CS(C)=O	393.0
C-N	C=C[N]CS(C)=O + methyl radical ([CH3])	283.6
C-N	C=C[N]C + [CH2]S(C)=O	292.3
C-S	[CH2]N(C)C=C + C[S]=O	185.9
C-S	C=CN(C)C[S]=O + methyl radical ([CH3])	229.6
C-H	[CH]=CN(C)CS(C)=O + hydrogen atom ([H])	472.2
C-H	C=[C]N(C)CS(C)=O + hydrogen atom ([H])	447.4
C-H	[CH2]N(C=C)CS(C)=O + hydrogen atom ([H])	386.6
C-H	C=CN(C)[CH]S(C)=O + hydrogen atom ([H])	379.4
C-H	[CH2]S(=O)CN(C)C=C + hydrogen atom ([H])	416.5

C=C(C)CC(=O)CF

bond	radicals formed	enthalpy of homolysis (kJ/mol)
C-C	C=[C]CC(=O)CF + methyl radical ([CH3])	419.9
C-C	C=[C]C + [CH2]C(=O)CF	382.5
C-C	[CH2]C(=C)C + O=[C]CF	300.1
C-C	C=C(C)C[C]=O + [CH2]F	345.9
C-F	[CH2]C(=O)CC(=C)C + fluorine atom ([F])	434.4
C-H	[CH]=C(C)CC(=O)CF + hydrogen atom ([H])	469.3
C-H	[CH2]C(=C)CC(=O)CF + hydrogen atom ([H])	371.2
C-H	C=C(C)[CH]C(=O)CF + hydrogen atom ([H])	342.2
C-H	C=C(C)CC(=O)[CH]F + hydrogen atom ([H])	378.9

C1=CNC=CN1

bond	radicals formed	enthalpy of homolysis (kJ/mol)
C-H	[C]1=CNC=CN1 + hydrogen atom ([H])	416.9
N-H	C1=CNC=C[N]1 + hydrogen atom ([H])	261.4

COC(=O)CC(C)Br

bond	radicals formed	enthalpy of homolysis (kJ/mol)
C-O	methyl radical ([CH3]) + CC(Br)CC([O])=O	371.9
C-O	methoxy radical (C[O]) + CC(Br)C[C]=O	420.9
C-C	CO[C]=O + [CH2]C(C)Br	381.6
C-C	[CH2]C(=O)OC + C[CH]Br	355.9
C-C	COC(=O)C[CH]Br + methyl radical ([CH3])	377.9
C-Br	C[CH]CC(=O)OC + bromine atom ([Br])	296.7
C-H	[CH2]OC(=O)CC(C)Br + hydrogen atom ([H])	416.9
C-H	COC(=O)[CH]C(C)Br + hydrogen atom ([H])	391.5
C-H	COC(=O)C[C](C)Br + hydrogen atom ([H])	410.5
C-H	[CH2]C(Br)CC(=O)OC + hydrogen atom ([H])	419.9

NCCCCBr

bond	radicals formed	enthalpy of homolysis (kJ/mol)
C-N	amino radical ([NH2]) + [CH2]CCCBr	359.1
C-C	[CH2]N + [CH2]CCBr	346.1
C-C	[CH2]CN + [CH2]CBr	367.9
C-C	[CH2]CCN + [CH2]Br	377.9
C-Br	[CH2]CCCN + bromine atom ([Br])	301.6
N-H	[NH]CCCCBr + hydrogen atom ([H])	416.3
C-H	N[CH]CCCBr + hydrogen atom ([H])	384.5
C-H	NC[CH]CCBr + hydrogen atom ([H])	415.5
C-H	NCC[CH]CBr + hydrogen atom ([H])	401.6
C-H	NCCC[CH]Br + hydrogen atom ([H])	413.1